Calculated bond dissociation enthalpy by substituent (gas phase, 298.15 K, ±0.6 kcal/mol)

substituent,molecule,product,bond dissociation enthalpy (kcal/mol)
dimethylamino,CC(=O)NCOC(=O)c1cccc(N(C)C)c1,CC(=O)NC[O] + CN(C)c1cccc([C]=O)c1,101.4
aminomethyl,CC(=O)NCOC(=O)c1cccc(CN)c1,CC(=O)NC[O] + NCc1cccc([C]=O)c1,101.4
cyclopropyl,CC(=O)NCOC(=O)c1cccc(C2CC2)c1,CC(=O)NC[O] + O=[C]c1cccc(C2CC2)c1,101.5
ethyl,CCc1cccc(C(=O)OCNC(C)=O)c1,CCc1cccc([C]=O)c1 + CC(=O)NC[O],101.5
carboxy,CC(=O)NCOC(=O)c1cccc(C(=O)O)c1,CC(=O)NC[O] + O=[C]c1cccc(C(=O)O)c1,101.6
hydroxymethyl,CC(=O)NCOC(=O)c1cccc(CO)c1,CC(=O)NC[O] + O=[C]c1cccc(CO)c1,101.6
acetoxy,CC(=O)NCOC(=O)c1cccc(OC(C)=O)c1,CC(=O)NC[O] + CC(=O)Oc1cccc([C]=O)c1,101.8
chloro,CC(=O)NCOC(=O)c1cccc(Cl)c1,CC(=O)NC[O] + O=[C]c1cccc(Cl)c1,101.9
carbamoyl,CC(=O)NCOC(=O)c1cccc(C(N)=O)c1,CC(=O)NC[O] + NC(=O)c1cccc([C]=O)c1,101.9
formyl,CC(=O)NCOC(=O)c1cccc(C=O)c1,CC(=O)NC[O] + O=[C]c1cccc(C=O)c1,102.1
trifluoromethyl,CC(=O)NCOC(=O)c1cccc(C(F)(F)F)c1,CC(=O)NC[O] + O=[C]c1cccc(C(F)(F)F)c1,102.1
nitro,CC(=O)NCOC(=O)c1cccc([N+](=O)[O-])c1,CC(=O)NC[O] + O=[C]c1cccc([N+](=O)[O-])c1,102.4